Enthalpies of isomers (computed, gas phase, 298.15 K, machine-learned potential, ±0.8 kJ/mol):

C8H14S:

{"isomer": "CS[C@H]1CC[C@H]1C1CC1", "enthalpy_above_the_lowest_of_these_kj_per_mol": 5.6}
{"isomer": "CS[C@H]1CC[C@@H]1C1CC1", "enthalpy_above_the_lowest_of_these_kj_per_mol": 0.0}

C9H17N:

{"isomer": "C=C[C@@H]1CC[C@@H](NC)CC1", "enthalpy_above_the_lowest_of_these_kj_per_mol": 0.0}
{"isomer": "C=C[C@@H]1CC[C@H](NC)CC1", "enthalpy_above_the_lowest_of_these_kj_per_mol": 5.4}